Computed conformers of COCOC(=O)/C=C\C(F)F (gas phase, atoms numbered as in the SMILES, hydrogens last, ±0.4 kJ/mol)

conformer: shape | relative energy (kJ/mol)
1: C1-O2-C3-O4 77°; O2-C3-O4-C5 -101°; C3-O4-C5-O6 0°; O4-C5-C7-C8 180°; C7-C8-C9-F10 122° | 0.00
2: C1-O2-C3-O4 71°; O2-C3-O4-C5 179°; C3-O4-C5-O6 0°; O4-C5-C7-C8 -178°; C7-C8-C9-F10 -121° | 1.60
3: C1-O2-C3-O4 -72°; O2-C3-O4-C5 180°; C3-O4-C5-O6 1°; O4-C5-C7-C8 179°; C7-C8-C9-F10 -114° | 1.73
4: C1-O2-C3-O4 -71°; O2-C3-O4-C5 -179°; C3-O4-C5-O6 1°; O4-C5-C7-C8 -3°; C7-C8-C9-F10 -156° | 4.67

19
COCOC(=O)/C=C\C(F)F conformer 1, 0.00 kJ/mol
C 0.7290 -1.8620 -2.1371
O -0.3426 -1.1883 -2.7831
C -1.3175 -0.7360 -1.9277
O -0.9001 0.4559 -1.2302
C -0.4716 0.3138 0.0374
O -0.4111 -0.7393 0.6228
C -0.0949 1.6445 0.5759
C 0.3684 1.8759 1.8054
C 0.6085 0.8703 2.8836
F 1.9198 0.9406 3.2452
F -0.1188 1.2329 3.9759
H 1.3411 -2.2895 -2.9240
H 0.3529 -2.6515 -1.4853
H 1.3312 -1.1708 -1.5469
H -2.1580 -0.4196 -2.5342
H -1.5996 -1.4830 -1.1861
H -0.2195 2.4686 -0.1110
H 0.6140 2.8897 2.0970
H 0.3687 -0.1521 2.6225

19
COCOC(=O)/C=C\C(F)F conformer 2, 1.60 kJ/mol
C 0.2281 2.7166 -2.3706
O -0.3443 1.4847 -2.7843
C 0.1040 0.4150 -2.0589
O -0.4609 0.5028 -0.7287
C -0.1132 -0.4994 0.0880
O 0.6144 -1.4048 -0.2449
C -0.7528 -0.3158 1.4142
C -0.5798 -1.1116 2.4708
C 0.2790 -2.3313 2.5479
F -0.5102 -3.3892 2.8823
F 1.1632 -2.1641 3.5706
H -0.1060 3.4687 -3.0768
H -0.1022 2.9833 -1.3675
H 1.3190 2.6558 -2.3902
H -0.2523 -0.4965 -2.5286
H 1.1914 0.3990 -1.9568
H -1.4046 0.5420 1.4944
H -1.0971 -0.8858 3.3950
H 0.8242 -2.5693 1.6439

19
COCOC(=O)/C=C\C(F)F conformer 3, 1.73 kJ/mol
C 0.5050 3.2402 1.5210
O 0.8867 2.0725 2.2329
C 1.1747 1.0148 1.4146
O -0.0667 0.5330 0.8460
C 0.0718 -0.5091 0.0174
O 1.1373 -1.0216 -0.2319
C -1.2511 -0.9084 -0.5221
C -1.4611 -1.9058 -1.3829
C -0.4351 -2.8182 -1.9720
F -0.3676 -2.5827 -3.3118
F -0.8738 -4.0985 -1.8214
H 0.3769 4.0257 2.2575
H -0.4314 3.0839 0.9866
H 1.2855 3.5271 0.8123
H 1.8330 1.2862 0.5860
H 1.6149 0.2233 2.0128
H -2.0877 -0.3212 -0.1727
H -2.4689 -2.1100 -1.7225
H 0.5575 -2.7312 -1.5497

19
COCOC(=O)/C=C\C(F)F conformer 4, 4.67 kJ/mol
C -2.1969 -0.9213 -1.3269
O -0.9524 -1.1482 -1.9773
C 0.0225 -1.5962 -1.1292
O 0.3945 -0.4962 -0.2645
C 1.3581 -0.7728 0.6212
O 1.9082 -1.8446 0.6979
C 1.6880 0.3594 1.5183
C 1.1840 1.5958 1.4978
C 0.1711 2.1497 0.5432
F 0.3138 3.5014 0.5116
F -1.0859 1.8977 1.0051
H -2.9061 -0.6531 -2.1021
H -2.1197 -0.1112 -0.6025
H -2.5330 -1.8303 -0.8229
H 0.8867 -1.8893 -1.7168
H -0.3116 -2.4179 -0.4917
H 2.4188 0.0950 2.2687
H 1.5179 2.3091 2.2401
H 0.2420 1.7729 -0.4700